Computed bond lengths and angles of Fc1c(Sc2csnn2)c(C(F)(F)F)cc2occc12 (isolated molecules, atoms numbered as in the SMILES, hydrogens last)

bond: length (Å)
- F1-C2: 1.328
- C2:C3: 1.385
- C3-S4: 1.769
- S4-C5: 1.757
- C5:C6: 1.371
- C6:S7: 1.684
- S7:N8: 1.678
- N8:N9: 1.287
- C3:C10: 1.417
- C10-C11: 1.508
- C11-F12: 1.338
- C11-F13: 1.337
- C11-F14: 1.337
- C10:C15: 1.385
- C15:C16: 1.386
- C16:O17: 1.357
- O17:C18: 1.370
- C18:C19: 1.351
- C19:C20: 1.436
- C20:C2: 1.391
- N9:C5: 1.368
- C20:C16: 1.392

angle: value (degrees)
- F1-C2-C3: 120.6
- F1-C2-C20: 118.5
- C3-C2-C20: 120.9
- C2-C3-S4: 118.2
- C2-C3-C10: 118.9
- S4-C3-C10: 122.9
- C3-S4-C5: 99.4
- S4-C5-C6: 124.6
- S4-C5-N9: 121.4
- C6-C5-N9: 114.0
- C5-C6-S7: 107.6
- C6-S7-N8: 93.2
- S7-N8-N9: 111.6
- N8-N9-C5: 113.7